**Calculated heats of reaction (gas phase, 298.15 K, machine-learned potential, ±3 kJ/mol)**

| reaction | type | heat of reaction (kJ/mol) | ΔG (kJ/mol) |
| --- | --- | --- | --- |
| O=C(O)CNC(=O)NC[N+](=O)[O-] + methylamine, CN = CNC(=O)CNC(=O)NC[N+](=O)[O-] + water, O | condensation of the acid with methylamine | -33 | -28 |
| CP(C)C1NC1[Si](C)(C)C + chlorine, ClCl = CP(C)C1NC1(Cl)[Si](C)(C)C + hydrogen chloride, Cl | chlorination of a saturated carbon | -129 | -126 |